Calculated positions (Å), relaxed positions (Å), forces (eV/Å, ±0.009) and work on the way back, half of force times distance (eV), a distorted molecule. Atoms in the order of the SMILES, hydrogens last

# CC(=O)CC(=O)C[C@H](O)OC(F)(F)F

Positions:
C1 0.992 -3.419 1.595
C2 1.060 -1.931 1.413
O3 2.047 -1.257 1.599
C4 -0.196 -1.243 1.005
C5 -0.167 0.270 0.961
O6 -0.876 0.898 1.711
C7 0.800 0.938 0.013
C8 0.093 1.970 -0.806
O9 -0.422 2.980 -0.110
O10 -0.949 1.178 -1.506
C11 -1.484 1.759 -2.594
F12 -0.542 2.155 -3.496
F13 -2.291 0.845 -3.161
F14 -2.220 2.887 -2.346
H15 0.629 -3.875 0.702
H16 0.339 -3.667 2.461
H17 2.004 -3.749 1.820
H18 -0.525 -1.584 -0.007
H19 -1.077 -1.548 1.664
H20 1.587 1.383 0.624
H21 1.239 0.194 -0.640
H22 0.738 2.373 -1.585
H23 -0.831 2.604 0.733

Relaxed positions:
C1 0.999 -3.410 1.599
C2 1.044 -1.919 1.419
O3 2.047 -1.269 1.612
C4 -0.256 -1.259 0.990
C5 -0.161 0.244 0.977
O6 -0.862 0.918 1.705
C7 0.806 0.898 0.013
C8 0.094 1.953 -0.816
O9 -0.431 2.984 -0.080
O10 -0.937 1.200 -1.515
C11 -1.480 1.770 -2.603
F12 -0.553 2.128 -3.501
F13 -2.279 0.879 -3.171
F14 -2.195 2.855 -2.331
H15 0.603 -3.889 0.704
H16 0.325 -3.655 2.421
H17 1.994 -3.785 1.818
H18 -0.501 -1.608 -0.017
H19 -1.065 -1.565 1.653
H20 1.590 1.377 0.598
H21 1.270 0.163 -0.639
H22 0.756 2.384 -1.563
H23 -0.811 2.601 0.725

Forces:
C1 0.502 0.400 1.214
C2 -0.152 0.506 0.102
O3 0.542 -0.302 0.139
C4 -2.664 -0.411 -0.381
C5 0.692 -0.803 0.420
O6 -0.371 0.598 0.050
C7 0.050 -0.571 0.242
C8 0.363 -0.603 -1.089
O9 -1.327 0.507 2.158
O10 -0.043 0.688 -0.312
C11 -0.445 0.459 -0.266
F12 -0.718 -0.536 0.547
F13 0.584 0.873 0.161
F14 0.693 -1.374 -0.103
H15 -0.364 -0.447 -0.502
H16 0.286 0.152 -0.692
H17 -0.071 -0.209 -0.052
H18 0.411 0.074 0.474
H19 1.220 0.350 -0.594
H20 -0.032 0.079 -0.145
H21 0.167 -0.046 -0.038
H22 -0.003 0.029 0.045
H23 0.679 0.586 -1.375

Work:
C1 0.006
C2 0.005
O3 0.003
C4 0.086
C5 0.016
O6 0.003
C7 0.012
C8 0.011
O9 0.039
O10 0.009
C11 0.003
F12 0.010
F13 0.018
F14 0.030
H15 0.007
H16 0.013
H17 0.004
H18 0.002
H19 0.008
H20 0.002
H21 0.003
H22 0.001
H23 0.011

Sum of the work: 0.299 eV. Energy above the relaxed shape: 0.300 eV